## Bonds broken and formed (computed, isolated molecules, 298.15 K, bond dissociation enthalpies in kJ/mol, machine-learned potential, ±2 kJ/mol)

CS(=O)(=O)C1CCN([N+](=O)[O-])C1 + ClCl (chlorine) -> Cl (hydrogen chloride) + O=[N+]([O-])N1CCC(S(=O)(=O)CCl)C1
Broken: H-C in CS(=O)(=O)C1CCN([N+](=O)[O-])C1 439, Cl-Cl in ClCl (chlorine) 242
Formed: H-Cl in Cl (hydrogen chloride) 431, C-Cl in O=[N+]([O-])N1CCC(S(=O)(=O)CCl)C1 347
ΔH = 681 - 778 = -97 kJ/mol

C=CN1CCN(O)CC1 + N (ammonia) -> NO (hydroxylamine) + C=CN1CCNCC1
Broken: O-N in C=CN1CCN(O)CC1 266, N-H in N (ammonia) 449
Formed: O-N in NO (hydroxylamine) 266, N-H in C=CN1CCNCC1 400
ΔH = 715 - 666 = 49 kJ/mol

CC(=O)NC1CCC(=O)C(F)C1 + S (hydrogen sulfide) -> CC(=O)S + NC1CCC(=O)C(F)C1
Broken: C-N in CC(=O)NC1CCC(=O)C(F)C1 408, S-H in S (hydrogen sulfide) 380
Formed: C-S in CC(=O)S 310, N-H in NC1CCC(=O)C(F)C1 423
ΔH = 788 - 733 = 55 kJ/mol

NCC1CCN(C=O)C1 + CCl (chloromethane) -> CC(=O)N1CCC(CN)C1 + Cl (hydrogen chloride)
Broken: C-H in NCC1CCN(C=O)C1 393, C-Cl in CCl (chloromethane) 350
Formed: C-C in CC(=O)N1CCC(CN)C1 367, H-Cl in Cl (hydrogen chloride) 431
ΔH = 743 - 798 = -55 kJ/mol